Calculated positions (nm), a relaxed molecule. Atoms in the order of the SMILES, hydrogens last

Positions:
C1 -0.0539 0.2094 -0.1499
C2 0.0878 0.1581 -0.1306
C3 0.1287 0.0631 -0.2423
N4 0.1034 0.0949 0.0015
C5 0.2201 0.1157 0.0675
O6 0.3103 0.1880 0.0308
O7 0.2258 0.0465 0.1839
C8 0.0106 -0.0048 0.0442
C9 -0.1014 0.0309 0.1185
C10 -0.1930 -0.0651 0.1589
C11 -0.1740 -0.1995 0.1260
N12 -0.2691 -0.2953 0.1612
C13 -0.0612 -0.2352 0.0519
C14 0.0300 -0.1387 0.0117
H15 -0.0816 0.2789 -0.0708
H16 -0.1259 0.1276 -0.1507
H17 -0.0606 0.2614 -0.2454
H18 0.1567 0.2422 -0.1291
H19 0.2309 0.0286 -0.2276
H20 0.1231 0.1139 -0.3385
H21 0.0623 -0.0233 -0.2458
H22 0.3111 0.0704 0.2216
H23 -0.1160 0.1346 0.1454
H24 -0.2799 -0.0359 0.2164
H25 -0.2330 -0.3890 0.1681
H26 -0.3244 -0.2713 0.2417
H27 -0.0449 -0.3390 0.0259
H28 0.1179 -0.1674 -0.0444

Bonds of each atom but hydrogen, with their lengths:
C1: C2 0.1519, H15 0.1089, H16 0.1090, H17 0.1089
C2: C1 0.1519, C3 0.1522, N4 0.1473, H18 0.1087
C3: C2 0.1522, H19 0.1089, H20 0.1089, H21 0.1090
N4: C2 0.1473, C5 0.1357, C8 0.1427
C5: N4 0.1357, O6 0.1213, O7 0.1355
O6: C5 0.1213
O7: C5 0.1355, H22 0.0963
C8: N4 0.1427, C9 0.1391, C14 0.1391
C9: C8 0.1391, C10 0.1387, H23 0.1081
C10: C9 0.1387, C11 0.1397, H24 0.1082
C11: C10 0.1397, N12 0.1395, C13 0.1396
N12: C11 0.1395, H25 0.1007, H26 0.1006
C13: C11 0.1396, C14 0.1387, H27 0.1082
C14: C8 0.1391, C13 0.1387, H28 0.1082

Double bond: C5=O6
Aromatic bonds: C8:C9, C8:C14, C9:C10, C10:C11, C11:C13, C13:C14

SMILES: CC(C)N(C(=O)O)c1ccc(N)cc1